**Conformers (calculated, isolated molecules, atoms numbered as in the SMILES, hydrogens last, ±0.1 kcal/mol)**

N#CC/C=C(\CF)C1CC1

conformer: shape | ΔE (kcal/mol)
- 1: C2-C3-C4-C5 119°; C4-C5-C6-F7 116°; C4-C5-C8-C9 95° | 0.00
- 2: C2-C3-C4-C5 -132°; C4-C5-C6-F7 -57°; C4-C5-C8-C9 -26° | 0.06
- 3: C2-C3-C4-C5 138°; C4-C5-C6-F7 22°; C4-C5-C8-C9 100° | 0.08
- 4: C2-C3-C4-C5 -133°; C4-C5-C6-F7 126°; C4-C5-C8-C9 98° | 0.46
- 5: C2-C3-C4-C5 140°; C4-C5-C6-F7 5°; C4-C5-C8-C9 -98° | 0.54

O=C(Nc1ccccc1)c1oc(B(O)O)cc1/C=N/O

- 1: O1-C2-N3-C4 -2°; C2-N3-C4-C5 1°; O1-C2-C10-O11 -179°; O11-C12-B13-O14 4°; C12-B13-O14-H27 1° | 0.00
- 2: O1-C2-N3-C4 161°; C2-N3-C4-C5 -51°; O1-C2-C10-O11 161°; O11-C12-B13-O14 6°; C12-B13-O14-H27 2° | 1.85
- 3: O1-C2-N3-C4 153°; C2-N3-C4-C5 149°; O1-C2-C10-O11 -38°; O11-C12-B13-O14 -178°; C12-B13-O14-H27 -179° | 4.20
- 4: O1-C2-N3-C4 0°; C2-N3-C4-C5 0°; O1-C2-C10-O11 -180°; O11-C12-B13-O14 0°; C12-B13-O14-H27 180° | 4.50
- 5: O1-C2-N3-C4 157°; C2-N3-C4-C5 -36°; O1-C2-C10-O11 153°; O11-C12-B13-O14 -1°; C12-B13-O14-H27 180° | 7.33